**Reaction energies (calculated, gas phase, 298.15 K, from a machine-learned potential, ±3 kJ/mol)**

| reaction | heat of reaction (kJ/mol) | ΔG (kJ/mol) |
| --- | --- | --- |
| CS(=O)C(C=O)CCO + hydrogen peroxide, OO = CS(=O)C(CCO)C(=O)O + water, O | -366 | -362 |
| CS(=O)C(C=O)CCO = CS(=O)C(C=O)CC=O + hydrogen, [H][H] | 79 | 37 |
| CS(=O)C(C=O)CCO + hydrogen cyanide, C#N = CS(=O)C(CCO)C(O)C#N | -62 | -12 |
| CS(=O)C(C=O)CCO + chlorine, ClCl = O=CC(CCO)S(=O)CCl + hydrogen chloride, Cl | -97 | -98 |